**Reaction enthalpies from bond strengths, calculated (isolated molecules, 298.15 K, bond dissociation enthalpies in kJ/mol, from a machine-learned potential, ±2 kJ/mol)**

CC(=O)C1OCOO1 + Br -> CBr + O=CC1OCOO1: ΔH 54 kJ/mol
  broken: C-C in CC(=O)C1OCOO1 363, Br-H in Br 365
  formed: C-Br in CBr 294, C-H in O=CC1OCOO1 380